Conformers (calculated, isolated molecules, atoms numbered as in the SMILES, hydrogens last, from a machine-learned potential, ±0.4 kJ/mol)

CC(=O)OCNC(=O)OCC#N

conformer	shape	ΔE (kJ/mol)
1	C1-C2-O4-C5 179°; C2-O4-C5-N6 69°; O4-C5-N6-C7 88°; C5-N6-C7-O8 9°; N6-C7-O9-C10 -176°	0.0
2	C1-C2-O4-C5 -179°; C2-O4-C5-N6 69°; O4-C5-N6-C7 89°; C5-N6-C7-O8 8°; N6-C7-O9-C10 -176°	0.5
3	C1-C2-O4-C5 180°; C2-O4-C5-N6 69°; O4-C5-N6-C7 90°; C5-N6-C7-O8 9°; N6-C7-O9-C10 -178°	0.9
4	C1-C2-O4-C5 180°; C2-O4-C5-N6 71°; O4-C5-N6-C7 80°; C5-N6-C7-O8 -168°; N6-C7-O9-C10 178°	6.0
5	C1-C2-O4-C5 -177°; C2-O4-C5-N6 177°; O4-C5-N6-C7 -81°; C5-N6-C7-O8 -12°; N6-C7-O9-C10 -179°	10.8

CC(=O)OCNC(=O)OCC(=O)O

conformer	shape	ΔE (kJ/mol)
1	C1-C2-O4-C5 -180°; C2-O4-C5-N6 69°; O4-C5-N6-C7 91°; C5-N6-C7-O8 7°; N6-C7-O9-C10 -173°	0.0
2	C1-C2-O4-C5 -180°; C2-O4-C5-N6 68°; O4-C5-N6-C7 87°; C5-N6-C7-O8 11°; N6-C7-O9-C10 180°	2.9
3	C1-C2-O4-C5 179°; C2-O4-C5-N6 69°; O4-C5-N6-C7 90°; C5-N6-C7-O8 6°; N6-C7-O9-C10 172°; hydrogen bond O13-H···O8 1.78 Å	5.9
4	C1-C2-O4-C5 -180°; C2-O4-C5-N6 70°; O4-C5-N6-C7 89°; C5-N6-C7-O8 9°; N6-C7-O9-C10 -178°	7.6
5	C1-C2-O4-C5 -179°; C2-O4-C5-N6 70°; O4-C5-N6-C7 77°; C5-N6-C7-O8 -167°; N6-C7-O9-C10 -179°	9.2

CC(=O)OCNC(=O)OCC1CC1

conformer	shape	ΔE (kJ/mol)
1	C1-C2-O4-C5 180°; C2-O4-C5-N6 69°; O4-C5-N6-C7 87°; C5-N6-C7-O8 9°; N6-C7-O9-C10 179°	0.0
2	C1-C2-O4-C5 -179°; C2-O4-C5-N6 69°; O4-C5-N6-C7 85°; C5-N6-C7-O8 12°; N6-C7-O9-C10 -179°	0.7
3	C1-C2-O4-C5 179°; C2-O4-C5-N6 69°; O4-C5-N6-C7 87°; C5-N6-C7-O8 10°; N6-C7-O9-C10 -177°	0.8
4	C1-C2-O4-C5 180°; C2-O4-C5-N6 69°; O4-C5-N6-C7 85°; C5-N6-C7-O8 11°; N6-C7-O9-C10 -176°	2.0
5	C1-C2-O4-C5 -179°; C2-O4-C5-N6 70°; O4-C5-N6-C7 79°; C5-N6-C7-O8 -168°; N6-C7-O9-C10 175°	5.8

CC(=O)OCNC(=O)OCCN

conformer	shape	ΔE (kJ/mol)
1	C1-C2-O4-C5 179°; C2-O4-C5-N6 69°; O4-C5-N6-C7 88°; C5-N6-C7-O8 11°; N6-C7-O9-C10 -177°	0.0
2	C1-C2-O4-C5 -179°; C2-O4-C5-N6 68°; O4-C5-N6-C7 85°; C5-N6-C7-O8 11°; N6-C7-O9-C10 180°	0.6
3	C1-C2-O4-C5 178°; C2-O4-C5-N6 69°; O4-C5-N6-C7 85°; C5-N6-C7-O8 12°; N6-C7-O9-C10 -177°	4.4
4	C1-C2-O4-C5 -173°; C2-O4-C5-N6 66°; O4-C5-N6-C7 65°; C5-N6-C7-O8 -161°; N6-C7-O9-C10 -170°	6.1
5	C1-C2-O4-C5 177°; C2-O4-C5-N6 -173°; O4-C5-N6-C7 65°; C5-N6-C7-O8 -157°; N6-C7-O9-C10 -167°	10.0

CC(=O)OCNC(=O)OCCO

conformer	shape	ΔE (kJ/mol)
1	C1-C2-O4-C5 178°; C2-O4-C5-N6 -179°; O4-C5-N6-C7 83°; C5-N6-C7-O8 9°; N6-C7-O9-C10 177°; hydrogen bond O12-H···O8 1.90 Å	0.0
2	C1-C2-O4-C5 179°; C2-O4-C5-N6 -71°; O4-C5-N6-C7 -78°; C5-N6-C7-O8 167°; N6-C7-O9-C10 -177°	0.0
3	C1-C2-O4-C5 180°; C2-O4-C5-N6 69°; O4-C5-N6-C7 89°; C5-N6-C7-O8 9°; N6-C7-O9-C10 -177°	0.3
4	C1-C2-O4-C5 179°; C2-O4-C5-N6 -69°; O4-C5-N6-C7 -88°; C5-N6-C7-O8 -11°; N6-C7-O9-C10 176°	0.4
5	C1-C2-O4-C5 -180°; C2-O4-C5-N6 -69°; O4-C5-N6-C7 -89°; C5-N6-C7-O8 -9°; N6-C7-O9-C10 178°	1.5

CC(=O)OCNC(=O)OCOC(C)=O

conformer	shape	ΔE (kJ/mol)
1	C1-C2-O4-C5 180°; C2-O4-C5-N6 69°; O4-C5-N6-C7 89°; C5-N6-C7-O8 9°; N6-C7-O9-C10 -174°	0.0
2	C1-C2-O4-C5 178°; C2-O4-C5-N6 69°; O4-C5-N6-C7 89°; C5-N6-C7-O8 9°; N6-C7-O9-C10 -174°	0.0
3	C1-C2-O4-C5 -179°; C2-O4-C5-N6 69°; O4-C5-N6-C7 89°; C5-N6-C7-O8 10°; N6-C7-O9-C10 -175°	2.2
4	C1-C2-O4-C5 180°; C2-O4-C5-N6 -69°; O4-C5-N6-C7 -86°; C5-N6-C7-O8 -11°; N6-C7-O9-C10 177°	8.8
5	C1-C2-O4-C5 -178°; C2-O4-C5-N6 176°; O4-C5-N6-C7 -83°; C5-N6-C7-O8 -11°; N6-C7-O9-C10 175°	10.7